## Electron affinities of radicals, computed (gas phase, 298.15 K, machine-learned potential, ±0.5 kcal/mol)

radical,anion,electron affinity (kcal/mol)
CC(C)(C)C1=CC=C(F)[N]1,CC(C)(C)c1ccc(F)[n-]1,50.6
CP(C)[N]C(=O)c1ccccn1,CP(C)[N-]C(=O)c1ccccn1,58.4